**Reaction energies, computed (isolated molecules, 298.15 K, ±0.8 kcal/mol)**

{"reaction": "CP(C)c1cc(F)c(S(=O)(=O)Nc2ccns2)cc1Br + ClCl (chlorine) = CP(CCl)c1cc(F)c(S(=O)(=O)Nc2ccns2)cc1Br + Cl (hydrogen chloride)", "type": "chlorination of a saturated carbon", "delta_h_kcal_per_mol": -26.5, "delta_g_kcal_per_mol": -25.4}
{"reaction": "CC(=O)CC(C)CCN + C#N (hydrogen cyanide) = CC(CCN)CC(C)(O)C#N", "type": "addition of hydrogen cyanide to the carbonyl group", "delta_h_kcal_per_mol": -8.1, "delta_g_kcal_per_mol": 3.3}
{"reaction": "COc1cccc(C(=O)OCC#N)c1 + ClCl (chlorine) = N#CCOC(=O)c1cccc(OCCl)c1 + Cl (hydrogen chloride)", "type": "chlorination of a saturated carbon", "delta_h_kcal_per_mol": -29.4, "delta_g_kcal_per_mol": -28.7}
{"reaction": "CC(=O)c1cccc(Cc2ccccc2)n1 + NO (hydroxylamine) = CC(=NO)c1cccc(Cc2ccccc2)n1 + O (water)", "type": "oxime formation", "delta_h_kcal_per_mol": -10.7, "delta_g_kcal_per_mol": -9.1}
{"reaction": "C=CC(OC#N)[Si](C)(C)C + O (water) = C=CC(OC(N)=O)[Si](C)(C)C", "type": "addition of water to the C≡N bond", "delta_h_kcal_per_mol": -39.8, "delta_g_kcal_per_mol": -27.9}
{"reaction": "C=CCOC(=O)C(N)OC(C)=O + O (water) = C=CCOC(=O)C(N)O + CC(=O)O (acetic acid)", "type": "hydrolysis of the C(=O)-O bond", "delta_h_kcal_per_mol": 1.4, "delta_g_kcal_per_mol": -0.8}